## Acidities, computed (isolated molecules, 298.15 K, machine-learned potential, ±0.4 kcal/mol)

### CCC(N)CS(C)(=O)=O

| ion formed | atom | deprotonation enthalpy (kcal/mol) |
| --- | --- | --- |
| [CH2-]S(=O)(=O)CC(N)CC | C | 363.9 |
| CCC(N)[CH-]S(C)(=O)=O | C | 365.1 |
| CCC([NH-])CS(C)(=O)=O | N | 374.7 |

### CCC(N)O

| ion formed | atom | deprotonation enthalpy (kcal/mol) |
| --- | --- | --- |
| CCC(N)[O-] | O | 370.2 |
| CCC([NH-])O | N | 383.1 |

### CCC(N)[Si](C)(C)C

| ion formed | atom | deprotonation enthalpy (kcal/mol) |
| --- | --- | --- |
| CCC([NH-])[Si](C)(C)C | N | 388.6 |

### CCCC(N)CF

| ion formed | atom | deprotonation enthalpy (kcal/mol) |
| --- | --- | --- |
| CCCC([NH-])CF | N | 390.2 |

### CCCC(N)O

| ion formed | atom | deprotonation enthalpy (kcal/mol) |
| --- | --- | --- |
| CCCC(N)[O-] | O | 369.6 |
| CCCC([NH-])O | N | 382.0 |

### CN(C)C(N)CCCO

| ion formed | atom | deprotonation enthalpy (kcal/mol) |
| --- | --- | --- |
| CN(C)C(N)CCC[O-] | O | 370.7 |
| CN(C)C([NH-])CCCO | N | 374.5 |